Calculated enthalpies of homolysis (gas phase, 298.15 K, some bonds left out, machine-learned potential, ±2 kJ/mol):

**CC(=O)OC1CCCC(C)O1**

bond: radicals formed | enthalpy of homolysis (kJ/mol)
- C-H: [CH2]C1CCCC(OC(C)=O)O1 + [H] | 431.2
- C-H: CC(=O)OC1CC[CH]C(C)O1 + [H] | 420.9
- C-H: CC(=O)OC1C[CH]CC(C)O1 + [H] | 415.9
- C-H: [CH2]C(=O)OC1CCCC(C)O1 + [H] | 412.3
- C-H: CC(=O)O[C]1CCCC(C)O1 + [H] | 410.0
- C-O: C[C]=O + CC1CCCC([O])O1 | 408.0
- C-H: C[C]1CCCC(OC(C)=O)O1 + [H] | 400.1
- C-C: [CH3] + CC1CCCC(O[C]=O)O1 | 389.4
- C-O: CC([O])=O + CC1CCC[CH]O1 | 381.0
- C-C: CC(=O)OC1CCC[CH]O1 + [CH3] | 377.0

**CC(=O)OC1CCCC(C2CC2)O1**

- C-H: CC(=O)OC1CCCC(C2[CH]C2)O1 + [H] | 457.3
- C-H: CC(=O)OC1CCCC([C]2CC2)O1 + [H] | 450.5
- C-H: CC(=O)OC1CC[CH]C(C2CC2)O1 + [H] | 420.9
- C-H: CC(=O)OC1C[CH]CC(C2CC2)O1 + [H] | 415.8
- C-H: [CH2]C(=O)OC1CCCC(C2CC2)O1 + [H] | 414.5
- C-C: CC(=O)OC1CCC[CH]O1 + [CH]1CC1 | 412.7
- C-H: CC(=O)O[C]1CCCC(C2CC2)O1 + [H] | 409.4
- C-O: C[C]=O + [O]C1CCCC(C2CC2)O1 | 407.9
- C-H: CC(=O)OC1CCC[C](C2CC2)O1 + [H] | 392.7
- C-C: [CH3] + O=[C]OC1CCCC(C2CC2)O1 | 390.4
- C-O: CC([O])=O + [CH]1CCCC(C2CC2)O1 | 381.3